Calculated positions (nm), relaxed molecules. Atoms in no particular order

19
C6H9FO2S
H -0.0153 0.0757 0.1644
O -0.0383 0.0333 -0.1631
S 0.2702 0.0206 -0.0012
C -0.2570 -0.0510 0.1941
C 0.0085 0.0698 -0.0543
H -0.1794 -0.0390 -0.1136
H 0.1648 0.1792 -0.1496
F -0.1941 -0.0033 0.3067
H -0.2689 -0.1589 0.2034
C -0.0589 0.0446 0.0710
H 0.1441 0.2176 0.0235
H 0.2884 -0.0395 -0.2338
C 0.1424 0.1385 -0.0512
C 0.2633 -0.0917 -0.1418
C -0.1780 -0.0201 0.0711
H -0.3555 -0.0051 0.1865
O -0.2388 -0.0640 -0.0382
H 0.1651 -0.1374 -0.1511
H 0.3374 -0.1690 -0.1227

Bonds of each atom but hydrogen, with their lengths:
O2: C5 0.1239
S3: C13 0.1809, C14 0.1801
C4: F8 0.1375, H9 0.1090, C15 0.1494, H16 0.1089
C5: O2 0.1239, C10 0.1445, C13 0.1505
F8: C4 0.1375
C10: H1 0.1077, C5 0.1445, C15 0.1355
C13: S3 0.1809, C5 0.1505, H7 0.1088, H11 0.1088
C14: S3 0.1801, H12 0.1087, H18 0.1087, H19 0.1088
C15: C4 0.1494, C10 0.1355, O17 0.1326
O17: H6 0.0992, C15 0.1326

Double bonds: O2=C5, C10=C15

C10=C15 Z: C5 and O17 on the same side

SMILES: CSCC(=O)/C=C(\O)CF

Atoms in the order of the SMILES: C14, S3, C13, C5, O2, C10, C15, O17, C4, F8

---

15
C2H9NOSSi
H -0.1899 0.0257 -0.0159
C 0.0221 -0.0135 0.0043
N 0.1448 0.0487 -0.0390
S -0.1033 0.0525 -0.2376
H 0.1440 -0.0585 0.2462
Si 0.0165 -0.0057 0.1943
H 0.1483 0.0546 -0.1403
H -0.0869 0.1686 -0.0327
H 0.0219 -0.1597 -0.1238
O 0.0130 -0.1527 -0.0281
H -0.1629 -0.0671 -0.2438
H -0.0002 0.1349 0.2355
H -0.0967 -0.0857 0.2446
C -0.0957 0.0626 -0.0558
H 0.2248 -0.0048 -0.0077

Bonds of each atom but hydrogen, with their lengths:
C2: N3 0.1442, Si6 0.1902, O10 0.1432, C14 0.1526
N3: C2 0.1442, H7 0.1015, H15 0.1012
S4: H11 0.1338, C14 0.1822
Si6: C2 0.1902, H5 0.1474, H12 0.1475, H13 0.1475
O10: C2 0.1432, H9 0.0964
C14: H1 0.1088, C2 0.1526, S4 0.1822, H8 0.1088

SMILES: N[C@@](O)([SiH3])CS

Atoms in the order of the SMILES: N3, C2, O10, Si6, C14, S4